Computed effects of one substituent (gas phase, 298.15 K, ±2 kJ/mol)

Bond dissociation enthalpy:

| substituent | molecule | product | bond dissociation enthalpy (kJ/mol) |
| --- | --- | --- | --- |
| amino | NCOC(=O)CN | N[CH]C(=O)OCN + [H] | 331 |
| dimethylamino | CN(C)CC(=O)OCN | CN(C)[CH]C(=O)OCN + [H] | 341 |
| phenyl | NCOC(=O)Cc1ccccc1 | NCOC(=O)[CH]c1ccccc1 + [H] | 347 |
| mercapto | NCOC(=O)CS | NCOC(=O)[CH]S + [H] | 352 |
| vinyl | C=CCC(=O)OCN | C=C[CH]C(=O)OCN + [H] | 353 |
| acetamido | CC(=O)NCC(=O)OCN | CC(=O)N[CH]C(=O)OCN + [H] | 353 |
| hydroxy | NCOC(=O)CO | NCOC(=O)[CH]O + [H] | 355 |
| ethynyl | C#CCC(=O)OCN | C#C[CH]C(=O)OCN + [H] | 357 |
| methylthio | CSCC(=O)OCN | CS[CH]C(=O)OCN + [H] | 361 |
| nitroamino | NCOC(=O)CN[N+](=O)[O-] | NCOC(=O)[CH]N[N+](=O)[O-] + [H] | 363 |
| methoxy | COCC(=O)OCN | CO[CH]C(=O)OCN + [H] | 367 |
| cyclopropyl | NCOC(=O)CC1CC1 | NCOC(=O)[CH]C1CC1 + [H] | 377 |
| hydroperoxy | NCOC(=O)COO | NCOC(=O)[CH]OO + [H] | 379 |
| cyano | N#CCC(=O)OCN | N#C[CH]C(=O)OCN + [H] | 380 |
| chloro | NCOC(=O)CCl | NCOC(=O)[CH]Cl + [H] | 382 |
| acetyl | CC(=O)CC(=O)OCN | CC(=O)[CH]C(=O)OCN + [H] | 385 |
| carbamoyl | NCOC(=O)CC(N)=O | NCOC(=O)[CH]C(N)=O + [H] | 389 |
| carboxy | NCOC(=O)CC(=O)O | NCOC(=O)[CH]C(=O)O + [H] | 389 |
| bromo | NCOC(=O)CBr | NCOC(=O)[CH]Br + [H] | 390 |
| acetoxy | CC(=O)OCC(=O)OCN | CC(=O)O[CH]C(=O)OCN + [H] | 390 |
| fluoro | NCOC(=O)CF | NCOC(=O)[CH]F + [H] | 391 |
| methyl | CCC(=O)OCN | C[CH]C(=O)OCN + [H] | 392 |
| formyl | NCOC(=O)CC=O | NCOC(=O)[CH]C=O + [H] | 392 |
| ethyl | CCCC(=O)OCN | CC[CH]C(=O)OCN + [H] | 394 |
| isopropyl | CC(C)CC(=O)OCN | CC(C)[CH]C(=O)OCN + [H] | 395 |
| benzyl | NCOC(=O)CCc1ccccc1 | NCOC(=O)[CH]Cc1ccccc1 + [H] | 396 |
| tert-butyl | CC(C)(C)CC(=O)OCN | CC(C)(C)[CH]C(=O)OCN + [H] | 396 |
| aminomethyl | NCCC(=O)OCN | NC[CH]C(=O)OCN + [H] | 397 |
| methoxycarbonyl | COC(=O)CC(=O)OCN | COC(=O)[CH]C(=O)OCN + [H] | 398 |
| azidocarbonyl | [N-]=[N+]=NC(=O)CC(=O)OCN | [N-]=[N+]=NC(=O)[CH]C(=O)OCN + [H] | 400 |
| hydroxymethyl | NCOC(=O)CCO | NCOC(=O)[CH]CO + [H] | 403 |
| phosphono | NCOC(=O)CP(=O)(O)O | NCOC(=O)[CH]P(=O)(O)O + [H] | 408 |
| H | CC(=O)OCN | [CH2]C(=O)OCN + [H] | 412 |
| trifluoromethyl | NCOC(=O)CC(F)(F)F | NCOC(=O)[CH]C(F)(F)F + [H] | 417 |
| nitro | NCOC(=O)C[N+](=O)[O-] | NCOC(=O)[CH][N+](=O)[O-] + [H] | 417 |
| methylsulfonyl | CS(=O)(=O)CC(=O)OCN | CS(=O)(=O)[CH]C(=O)OCN + [H] | 419 |

| substituent | molecule | product | bond dissociation enthalpy (kJ/mol) |
| --- | --- | --- | --- |
| tert-butyl | CCc1cccc(C(=O)CC(C)(C)C)c1 | CCc1cc[c]c(C(=O)CC(C)(C)C)c1 + [H] | 467 |
| mercapto | CCc1cccc(C(=O)CS)c1 | CCc1cc[c]c(C(=O)CS)c1 + [H] | 468 |
| methylthio | CCc1cccc(C(=O)CSC)c1 | CCc1cc[c]c(C(=O)CSC)c1 + [H] | 468 |
| acetoxy | CCc1cccc(C(=O)COC(C)=O)c1 | CCc1cc[c]c(C(=O)COC(C)=O)c1 + [H] | 468 |
| fluoro | CCc1cccc(C(=O)CF)c1 | CCc1cc[c]c(C(=O)CF)c1 + [H] | 468 |
| amino | CCc1cccc(C(=O)CN)c1 | CCc1cc[c]c(C(=O)CN)c1 + [H] | 468 |
| isopropyl | CCc1cccc(C(=O)CC(C)C)c1 | CCc1cc[c]c(C(=O)CC(C)C)c1 + [H] | 468 |
| cyclopropyl | CCc1cccc(C(=O)CC2CC2)c1 | CCc1cc[c]c(C(=O)CC2CC2)c1 + [H] | 468 |
| trifluoromethyl | CCc1cccc(C(=O)CC(F)(F)F)c1 | CCc1cc[c]c(C(=O)CC(F)(F)F)c1 + [H] | 468 |
| vinyl | C=CCC(=O)c1cccc(CC)c1 | C=CCC(=O)c1[c]ccc(CC)c1 + [H] | 468 |
| methyl | CCC(=O)c1cccc(CC)c1 | CCC(=O)c1[c]ccc(CC)c1 + [H] | 468 |
| methoxy | CCc1cccc(C(=O)COC)c1 | CCc1cc[c]c(C(=O)COC)c1 + [H] | 468 |
| nitro | CCc1cccc(C(=O)C[N+](=O)[O-])c1 | CCc1cc[c]c(C(=O)C[N+](=O)[O-])c1 + [H] | 468 |
| ethyl | CCCC(=O)c1cccc(CC)c1 | CCCC(=O)c1[c]ccc(CC)c1 + [H] | 468 |
| aminomethyl | CCc1cccc(C(=O)CCN)c1 | CCc1cc[c]c(C(=O)CCN)c1 + [H] | 469 |
| H | CCc1cccc(C(C)=O)c1 | CCc1cc[c]c(C(C)=O)c1 + [H] | 469 |
| phenyl | CCc1cccc(C(=O)Cc2ccccc2)c1 | CCc1cc[c]c(C(=O)Cc2ccccc2)c1 + [H] | 469 |
| dimethylamino | CCc1cccc(C(=O)CN(C)C)c1 | CCc1cc[c]c(C(=O)CN(C)C)c1 + [H] | 469 |
| hydroxymethyl | CCc1cccc(C(=O)CCO)c1 | CCc1cc[c]c(C(=O)CCO)c1 + [H] | 469 |
| bromo | CCc1cccc(C(=O)CBr)c1 | CCc1cc[c]c(C(=O)CBr)c1 + [H] | 470 |
| hydroxy | CCc1cccc(C(=O)CO)c1 | CCc1cc[c]c(C(=O)CO)c1 + [H] | 470 |
| carboxy | CCc1cccc(C(=O)CC(=O)O)c1 | CCc1cc[c]c(C(=O)CC(=O)O)c1 + [H] | 470 |
| chloro | CCc1cccc(C(=O)CCl)c1 | CCc1cc[c]c(C(=O)CCl)c1 + [H] | 470 |
| carbamoyl | CCc1cccc(C(=O)CC(N)=O)c1 | CCc1cc[c]c(C(=O)CC(N)=O)c1 + [H] | 470 |
| acetamido | CCc1cccc(C(=O)CNC(C)=O)c1 | CCc1cc[c]c(C(=O)CNC(C)=O)c1 + [H] | 471 |
| ethynyl | C#CCC(=O)c1cccc(CC)c1 | C#CCC(=O)c1[c]ccc(CC)c1 + [H] | 471 |
| cyano | CCc1cccc(C(=O)CC#N)c1 | CCc1cc[c]c(C(=O)CC#N)c1 + [H] | 471 |
| benzyl | CCc1cccc(C(=O)CCc2ccccc2)c1 | CCc1cc[c]c(C(=O)CCc2ccccc2)c1 + [H] | 471 |
| formyl | CCc1cccc(C(=O)CC=O)c1 | CCc1cc[c]c(C(=O)CC=O)c1 + [H] | 471 |
| methoxycarbonyl | CCc1cccc(C(=O)CC(=O)OC)c1 | CCc1cc[c]c(C(=O)CC(=O)OC)c1 + [H] | 471 |
| methylsulfonyl | CCc1cccc(C(=O)CS(C)(=O)=O)c1 | CCc1cc[c]c(C(=O)CS(C)(=O)=O)c1 + [H] | 471 |
| acetyl | CCc1cccc(C(=O)CC(C)=O)c1 | CCc1cc[c]c(C(=O)CC(C)=O)c1 + [H] | 474 |

Proton affinity:

| substituent | molecule | product | proton affinity (kJ/mol) |
| --- | --- | --- | --- |
| cyano | CCCOC(=O)c1cccc(C#N)c1 | CCC[OH+]C(=O)c1cccc(C#N)c1 | 740 |
| nitro | CCCOC(=O)c1cccc([N+](=O)[O-])c1 | CCC[OH+]C(=O)c1cccc([N+](=O)[O-])c1 | 741 |
| trifluoromethyl | CCCOC(=O)c1cccc(C(F)(F)F)c1 | CCC[OH+]C(=O)c1cccc(C(F)(F)F)c1 | 751 |
| methylsulfonyl | CCCOC(=O)c1cccc(S(C)(=O)=O)c1 | CCC[OH+]C(=O)c1cccc(S(C)(=O)=O)c1 | 757 |
| fluoro | CCCOC(=O)c1cccc(F)c1 | CCC[OH+]C(=O)c1cccc(F)c1 | 758 |
| bromo | CCCOC(=O)c1cccc(Br)c1 | CCC[OH+]C(=O)c1cccc(Br)c1 | 760 |
| chloro | CCCOC(=O)c1cccc(Cl)c1 | CCC[OH+]C(=O)c1cccc(Cl)c1 | 761 |
| formyl | CCCOC(=O)c1cccc(C=O)c1 | CCC[OH+]C(=O)c1cccc(C=O)c1 | 761 |
| carboxy | CCCOC(=O)c1cccc(C(=O)O)c1 | CCC[OH+]C(=O)c1cccc(C(=O)O)c1 | 768 |
| ethynyl | C#Cc1cccc(C(=O)OCCC)c1 | C#Cc1cccc(C(=O)[OH+]CCC)c1 | 769 |
| acetyl | CCCOC(=O)c1cccc(C(C)=O)c1 | CCC[OH+]C(=O)c1cccc(C(C)=O)c1 | 770 |
| mercapto | CCCOC(=O)c1cccc(S)c1 | CCC[OH+]C(=O)c1cccc(S)c1 | 770 |
| methoxycarbonyl | CCCOC(=O)c1cccc(C(=O)OC)c1 | CCC[OH+]C(=O)c1cccc(C(=O)OC)c1 | 773 |
| hydroxy | CCCOC(=O)c1cccc(O)c1 | CCC[OH+]C(=O)c1cccc(O)c1 | 774 |
| H | CCCOC(=O)c1ccccc1 | CCC[OH+]C(=O)c1ccccc1 | 775 |
| carbamoyl | CCCOC(=O)c1cccc(C(N)=O)c1 | CCC[OH+]C(=O)c1cccc(C(N)=O)c1 | 775 |
| vinyl | C=Cc1cccc(C(=O)OCCC)c1 | C=Cc1cccc(C(=O)[OH+]CCC)c1 | 777 |
| methoxy | CCCOC(=O)c1cccc(OC)c1 | CCC[OH+]C(=O)c1cccc(OC)c1 | 780 |
| ethyl | CCCOC(=O)c1cccc(CC)c1 | CCC[OH+]C(=O)c1cccc(CC)c1 | 781 |
| methylthio | CCCOC(=O)c1cccc(SC)c1 | CCC[OH+]C(=O)c1cccc(SC)c1 | 782 |
| methyl | CCCOC(=O)c1cccc(C)c1 | CCC[OH+]C(=O)c1cccc(C)c1 | 782 |
| phenyl | CCCOC(=O)c1cccc(-c2ccccc2)c1 | CCC[OH+]C(=O)c1cccc(-c2ccccc2)c1 | 783 |
| isopropyl | CCCOC(=O)c1cccc(C(C)C)c1 | CCC[OH+]C(=O)c1cccc(C(C)C)c1 | 784 |
| tert-butyl | CCCOC(=O)c1cccc(C(C)(C)C)c1 | CCC[OH+]C(=O)c1cccc(C(C)(C)C)c1 | 786 |
| acetoxy | CCCOC(=O)c1cccc(OC(C)=O)c1 | CCC[OH+]C(=O)c1cccc(OC(C)=O)c1 | 788 |
| hydroxymethyl | CCCOC(=O)c1cccc(CO)c1 | CCC[OH+]C(=O)c1cccc(CO)c1 | 788 |
| amino | CCCOC(=O)c1cccc(N)c1 | CCC[OH+]C(=O)c1cccc(N)c1 | 790 |
| cyclopropyl | CCCOC(=O)c1cccc(C2CC2)c1 | CCC[OH+]C(=O)c1cccc(C2CC2)c1 | 790 |
| aminomethyl | CCCOC(=O)c1cccc(CN)c1 | CCC[OH+]C(=O)c1cccc(CN)c1 | 792 |
| acetamido | CCCOC(=O)c1cccc(NC(C)=O)c1 | CCC[OH+]C(=O)c1cccc(NC(C)=O)c1 | 797 |
| dimethylamino | CCCOC(=O)c1cccc(N(C)C)c1 | CCC[OH+]C(=O)c1cccc(N(C)C)c1 | 806 |